A distorted molecule: calculated positions (Å) and forces (kcal/mol/Å, ±0.2); atoms in the order of the SMILES, hydrogens last

**O=CCC(=O)/C=C/OC(F)(F)F**

Energy above the relaxed shape: 48.2 kcal/mol

O1: at (2.288, -0.150, -0.968); force (-38.0, -20.1, -22.9)
C2: at (1.511, -0.913, -1.565); force (93.4, -11.2, 41.7)
C3: at (0.188, -0.572, -2.001); force (-39.8, -27.7, -67.5)
C4: at (-0.911, -1.187, -1.225); force (-51.8, -132.3, 28.6)
O5: at (-1.496, -2.312, -1.574); force (49.2, 97.9, 5.9)
C6: at (-1.175, -0.812, 0.162); force (45.3, 109.9, -20.4)
C7: at (-0.573, 0.411, 0.708); force (19.5, -130.6, -121.3)
O8: at (-0.911, 0.625, 1.922); force (36.1, 77.9, 86.4)
C9: at (-0.063, 1.695, 2.459); force (-82.5, -55.4, 50.4)
F10: at (1.154, 1.387, 2.586); force (57.5, -39.9, 9.7)
F11: at (-0.603, 1.977, 3.625); force (-1.0, -8.1, 18.0)
F12: at (-0.120, 2.718, 1.759); force (-14.8, 82.4, -71.8)
H13: at (1.912, -1.951, -1.757); force (-15.9, 15.5, -0.9)
H14: at (0.059, -0.897, -3.080); force (4.0, 3.4, 27.4)
H15: at (0.059, 0.449, -1.994); force (-1.8, 56.7, 2.6)
H16: at (-2.024, -1.289, 0.597); force (-3.5, -3.3, 13.1)
H17: at (0.434, 0.845, 0.251); force (-55.9, -15.1, 21.0)